**Enthalpies of homolysis, calculated (isolated molecules, 298.15 K, ±3 kJ/mol)**

CS(=O)(=O)CNC(=O)c1cccc(C(N)=O)c1

| bond | radicals formed | enthalpy of homolysis (kJ/mol) |
| --- | --- | --- |
| C-S | [CH3] (methyl radical) + NC(=O)c1cccc(C(=O)NC[S](=O)=O)c1 | 301.3 |
| C-S | C[S](=O)=O + [CH2]NC(=O)c1cccc(C(N)=O)c1 | 273.3 |
| C-N | [CH2]S(C)(=O)=O + [NH]C(=O)c1cccc(C(N)=O)c1 | 410.9 |
| C-N | CS(=O)(=O)C[NH] + NC(=O)c1cccc([C]=O)c1 | 410.6 |
| C-C | CS(=O)(=O)CN[C]=O + NC(=O)c1c[c]ccc1 | 432.9 |
| C-C | CS(=O)(=O)CNC(=O)c1c[c]ccc1 + N[C]=O | 421.5 |
| C-N | CS(=O)(=O)CNC(=O)c1cccc([C]=O)c1 + [NH2] (amino radical) | 414.1 |
| C-H | [CH2]S(=O)(=O)CNC(=O)c1cccc(C(N)=O)c1 + [H] (hydrogen atom) | 436.2 |
| C-H | CS(=O)(=O)[CH]NC(=O)c1cccc(C(N)=O)c1 + [H] (hydrogen atom) | 389.5 |
| N-H | CS(=O)(=O)C[N]C(=O)c1cccc(C(N)=O)c1 + [H] (hydrogen atom) | 456.2 |
| C-H | CS(=O)(=O)CNC(=O)c1[c]ccc(C(N)=O)c1 + [H] (hydrogen atom) | 465.7 |
| C-H | CS(=O)(=O)CNC(=O)c1c[c]cc(C(N)=O)c1 + [H] (hydrogen atom) | 474.2 |
| C-H | CS(=O)(=O)CNC(=O)c1cc[c]c(C(N)=O)c1 + [H] (hydrogen atom) | 465.3 |
| N-H | CS(=O)(=O)CNC(=O)c1cccc(C([NH])=O)c1 + [H] (hydrogen atom) | 463.9 |
| C-H | CS(=O)(=O)CNC(=O)c1[c]c(C(N)=O)ccc1 + [H] (hydrogen atom) | 460.3 |

CS(=O)(=O)CNC(=O)c1cccc(CN)c1

| bond | radicals formed | enthalpy of homolysis (kJ/mol) |
| --- | --- | --- |
| C-S | [CH3] (methyl radical) + NCc1cccc(C(=O)NC[S](=O)=O)c1 | 301.4 |
| C-S | C[S](=O)=O + [CH2]NC(=O)c1cccc(CN)c1 | 276.0 |
| C-N | [CH2]S(C)(=O)=O + [NH]C(=O)c1cccc(CN)c1 | 412.6 |
| C-N | CS(=O)(=O)C[NH] + NCc1cccc([C]=O)c1 | 411.0 |
| C-C | CS(=O)(=O)CN[C]=O + NCc1c[c]ccc1 | 435.2 |
| C-C | CS(=O)(=O)CNC(=O)c1c[c]ccc1 + [CH2]N | 402.9 |
| C-N | [CH2]c1cccc(C(=O)NCS(C)(=O)=O)c1 + [NH2] (amino radical) | 309.5 |
| C-H | [CH2]S(=O)(=O)CNC(=O)c1cccc(CN)c1 + [H] (hydrogen atom) | 436.2 |
| C-H | CS(=O)(=O)[CH]NC(=O)c1cccc(CN)c1 + [H] (hydrogen atom) | 391.3 |
| N-H | CS(=O)(=O)C[N]C(=O)c1cccc(CN)c1 + [H] (hydrogen atom) | 458.1 |
| C-H | CS(=O)(=O)CNC(=O)c1[c]ccc(CN)c1 + [H] (hydrogen atom) | 466.4 |
| C-H | CS(=O)(=O)CNC(=O)c1c[c]cc(CN)c1 + [H] (hydrogen atom) | 472.4 |
| C-H | CS(=O)(=O)CNC(=O)c1cc[c]c(CN)c1 + [H] (hydrogen atom) | 472.0 |
| C-H | CS(=O)(=O)CNC(=O)c1cccc([CH]N)c1 + [H] (hydrogen atom) | 335.1 |
| N-H | CS(=O)(=O)CNC(=O)c1cccc(C[NH])c1 + [H] (hydrogen atom) | 424.5 |
| C-H | CS(=O)(=O)CNC(=O)c1[c]c(CN)ccc1 + [H] (hydrogen atom) | 466.5 |